# Calculated dissociation curves of NC(N)=[NH2+] and C#N, H···N (isolated molecules, molecules kept rigid in the shapes that they have in contact, zero with the same shapes far apart, ±0.1 kcal/mol)

distance (Å)  interaction energy (kcal/mol)
1.75          -13.3
1.95          -16.3
2.15          -16.9
2.35          -16.5
2.55          -15.5
2.85          -13.7
3.15          -11.8
3.65          -9.2
4.15          -7.3
5.15          -4.9
6.15          -3.5
8.15          -2.1